Geometry (calculated, isolated molecules, Å, at the energy minimum):

C=CCC/C(=N\C)c1cccs1, C10H13NS:

Rotational constants (GHz): 1.160, 0.524, 0.376

25
C=CCC/C(=N\C)c1cccs1
H -1.883 3.221 -1.757
C 1.308 -1.467 -1.041
H 0.799 0.160 1.429
H 0.792 -1.095 3.489
H 3.428 -1.199 -3.624
C -1.015 -0.029 0.268
C -1.849 2.296 -1.190
H -1.764 2.546 -0.130
H -0.713 -1.094 4.561
C -0.390 0.454 -1.017
C 2.658 -1.094 -2.877
S 1.569 0.223 -2.948
C -0.240 0.487 1.490
H -1.870 0.322 2.966
H 2.984 -2.803 -1.594
H -0.232 1.580 1.464
H 0.948 -1.975 -0.160
N -0.736 1.496 -1.674
C 0.745 -0.315 -1.535
H -2.051 0.304 0.323
C -0.226 -0.768 3.653
H -2.796 1.774 -1.341
C -0.848 0.012 2.771
C 2.410 -1.917 -1.814
H -1.029 -1.119 0.287

COC(=O)[C@@H]1C[C@@H](C(=O)N2CCOC2)C[C@@H]2C[C@@H]3CCCC[C@@H]3[C@@H]21, C19H29NO4:

Rotational constants (GHz): 0.400, 0.147, 0.125

53
COC(=O)[C@@H]1C[C@@H](C(=O)N2CCOC2)C[C@@H]2C[C@@H]3CCCC[C@@H]3[C@@H]21
H 0.616 4.326 2.847
C -0.298 0.540 -2.334
C 1.094 0.406 1.308
H -0.047 -6.271 0.096
O 1.290 -5.700 -1.382
H -2.058 1.702 -0.422
C -0.034 2.236 0.112
C -0.177 -1.769 0.746
C -1.397 3.843 2.211
H -2.035 4.136 0.177
C 0.753 2.850 1.283
H -0.762 -0.305 2.160
H 0.033 2.883 -0.769
H -0.839 -3.972 -1.743
H 1.723 3.167 0.887
C -0.766 -1.077 -0.487
H 2.658 -4.192 -1.299
H 1.101 2.330 -4.608
C 0.181 -0.724 1.801
C -1.516 2.063 0.453
H 1.120 -0.697 -1.411
H -1.839 4.768 2.585
H -3.184 3.237 1.155
O 2.157 -2.402 0.765
O -1.449 0.516 -2.695
H 0.184 4.916 1.253
H 1.726 1.291 -0.529
H 2.325 -4.969 0.270
H -1.068 -1.800 -1.244
H -0.943 -2.428 1.166
C 1.888 -4.640 -0.678
C 0.217 1.872 -4.180
H -0.621 -6.380 -1.590
H -1.668 -0.541 -0.195
C 1.002 1.655 2.217
C -0.037 -5.793 -0.889
H -0.518 2.628 -3.915
C 0.086 4.061 1.929
N 0.786 -3.713 -0.415
H -1.243 -4.184 -0.026
C 1.017 -2.640 0.386
H 2.106 0.008 1.298
C -0.476 -4.339 -0.782
C 0.249 -0.116 -1.091
H -1.527 3.094 2.998
H -1.638 1.310 1.235
H 0.658 -1.207 2.654
C -2.120 3.371 0.955
H 0.171 1.545 2.918
H -0.231 1.172 -4.881
C 0.776 0.948 -0.111
H 1.902 1.801 2.816
O 0.669 1.185 -3.009

COC(=O)[C@@H]1C[C@@H](C(=O)N2CCOC2)C[C@H]2C[C@H]3CCCC[C@H]3[C@@H]21, C19H29NO4:

Rotational constants (GHz): 0.436, 0.125, 0.110

53
COC(=O)[C@@H]1C[C@@H](C(=O)N2CCOC2)C[C@H]2C[C@H]3CCCC[C@H]3[C@@H]21
C -4.060 0.977 0.191
H -0.523 -3.876 -2.046
H -2.520 -0.364 -3.029
H 0.515 1.997 1.082
C -0.831 0.380 -0.709
C 1.606 0.722 -1.152
H -4.974 -0.150 -2.904
C -0.056 -3.411 -2.912
H 1.492 1.792 -1.333
C 0.697 0.925 1.204
H -1.940 1.583 1.504
C -0.526 0.144 0.765
C 0.497 -1.483 -1.713
H -2.000 -1.396 -0.961
H 0.100 0.355 -2.647
C -5.086 0.451 -0.818
C 0.333 0.015 -1.637
O 5.762 0.657 2.959
H -1.975 0.077 2.416
O 3.334 2.458 0.247
H 4.749 2.458 2.771
H -5.794 -0.205 -0.310
H 4.286 0.348 4.379
H -4.550 1.227 1.134
H 2.113 -0.533 0.511
C 1.901 0.522 0.336
H -5.664 1.290 -1.206
C -2.174 -0.316 -0.902
C 5.059 1.592 2.178
H -3.619 1.907 -0.180
C 3.099 1.360 0.736
C -4.419 -0.311 -1.980
H 4.087 -1.251 1.788
H 0.976 -3.745 -2.980
O -0.113 -1.985 -2.802
H 2.464 0.396 -1.741
C -1.862 0.495 1.415
N 3.890 0.854 1.710
H -0.988 1.461 -0.834
H -0.599 -3.655 -3.818
H -4.449 -1.386 -1.785
H -0.328 -0.925 0.905
C 4.772 -0.172 3.547
H -3.371 -0.949 0.806
H -2.891 1.182 -2.284
H 0.918 0.754 2.261
C -2.959 0.098 -2.143
H 5.252 -1.075 3.910
O 1.068 -2.180 -0.909
H 5.683 1.917 1.351
H 2.770 -0.590 2.782
C 3.780 -0.413 2.416
C -2.935 -0.021 0.428

COC(=O)[C@@H]1C[C@@H](C(=O)N2CCOC2)C[C@H]2C[C@H]3CCCC[C@H]3[C@H]21, C19H29NO4:

Rotational constants (GHz): 0.333, 0.144, 0.117

53
COC(=O)[C@@H]1C[C@@H](C(=O)N2CCOC2)C[C@H]2C[C@H]3CCCC[C@H]3[C@H]21
H 0.676 -0.966 0.298
H 0.171 -2.675 3.517
C -1.137 -0.928 1.467
C -0.378 -5.302 2.849
C -0.808 -3.147 3.380
H -2.926 1.693 -4.479
H 1.496 3.463 0.447
C 0.335 -0.528 1.239
H 0.965 -0.946 2.027
H -0.673 -6.316 3.098
H 0.710 -5.247 2.749
H 1.420 0.138 -1.510
H -2.476 0.776 1.344
H -1.357 -0.842 2.533
H -2.962 -0.594 0.356
C 1.949 1.432 0.920
H 0.147 1.401 2.121
O -2.267 1.212 -2.637
H -0.507 -4.887 0.695
C -1.064 -4.739 1.616
H 4.409 2.209 -2.408
H -2.070 -5.140 1.488
C 3.535 1.868 -1.849
O -3.236 2.174 -0.858
H -3.029 3.028 -3.296
H 2.524 0.604 0.497
C 0.499 0.983 1.175
H 2.975 3.874 -1.364
H 0.288 2.968 -1.568
H 0.346 0.835 -2.704
C -2.412 1.422 -1.317
C 1.161 1.071 -2.020
C -3.169 1.962 -3.458
C -0.336 1.604 0.014
C 2.381 1.559 -2.795
H 2.118 2.465 -3.351
H -0.983 -0.132 -1.138
C -1.413 0.641 -0.504
N -1.105 -3.326 1.961
C 3.127 2.930 -0.833
C 1.841 2.576 -0.095
C 0.692 2.118 -1.008
H -0.865 2.473 0.414
H 3.932 3.102 -0.114
H 2.680 0.811 -3.531
H -1.573 -2.571 3.896
O -0.818 -4.449 3.902
H 3.833 0.949 -1.336
H -4.198 1.700 -3.225
C -2.103 -0.014 0.691
H 2.458 1.741 1.833
O -1.514 -2.659 -0.147
C -1.290 -2.369 1.021

CC(=O)NC[C@@H](N)NC(C)=O, C6H13N3O2:

Rotational constants (GHz): 2.751, 0.488, 0.439

24
CC(=O)NC[C@@H](N)NC(C)=O
C -1.249 3.131 2.296
H 0.671 2.043 1.041
N 0.386 -1.628 -0.975
H -1.727 4.029 1.909
C 2.036 -2.678 -2.419
H -1.800 2.815 3.178
H -1.366 -1.835 1.284
O -2.432 1.586 0.910
H 1.184 -3.271 -2.742
C -0.113 0.681 -0.379
H -0.980 0.821 -1.026
H -0.223 3.363 2.571
O 2.536 -0.983 -0.805
H -0.307 -2.219 -1.399
H 2.816 -3.336 -2.047
H -2.005 -0.436 0.693
N -0.183 1.637 0.708
C 1.689 -1.691 -1.332
C -1.353 2.051 1.251
H 0.796 0.875 -0.942
N -1.396 -1.220 0.486
H 2.438 -2.132 -3.269
H 0.661 -0.834 0.905
C -0.078 -0.767 0.103